**Calculated tautomers (gas phase, 298.15 K, from a machine-learned potential, ±0.014 eV)**

tautomer A	tautomer B	ΔH (A to B) (eV)	ΔG (A to B) (eV)	B at equilibrium (%)
N#CNC(O)=NS	N#CNC(=O)NS	-0.590	-0.597	>99
N#CN=C(O)NS	N#CNC(=O)NS	-0.383	-0.419	>99
N#CNC(=N)O	N#CNC(N)=O	-0.692	-0.715	>99
N#CN=C(N)O	N#CNC(N)=O	-0.228	-0.262	>99
N#Cc1ccc(N=C(N)O)cc1	N#Cc1ccc(NC(N)=O)cc1	-0.478	-0.484	>99
N#Cc1ccc(NC(=N)O)cc1	N#Cc1ccc(NC(N)=O)cc1	-0.656	-0.667	>99
NC(O)=NB(O)O	NC(=O)NB(O)O	-0.826	-0.816	>99
N=C(O)NB(O)O	NC(=O)NB(O)O	-0.664	-0.673	>99
NC(O)=NC(O)=NC1CO1	NC(=O)NC(=O)NC1CO1	-0.820	-0.849	>99
NC(=O)N=C(O)NC1CO1	NC(=O)NC(=O)NC1CO1	-0.274	-0.291	>99
N=C(O)NC(=O)NC1CO1	NC(=O)NC(=O)NC1CO1	-0.654	-0.669	>99
NC(O)=NC(=O)NC1CO1	NC(=O)NC(=O)NC1CO1	-0.386	-0.399	>99
NC(O)=NC(F)F	NC(=O)NC(F)F	-0.499	-0.511	>99
N=C(O)NC(F)F	NC(=O)NC(F)F	-0.697	-0.703	>99
N=C(O)NC(N)=O	NC(=O)NC(N)=O	-0.697	-0.700	>99
N=C(O)NC(=N)O	NC(=O)NC(N)=O	-1.311	-1.339	>99
N=C(O)N=C(N)O	NC(=O)NC(N)=O	-0.821	-0.859	>99
NC(=O)N=C(N)O	NC(=O)NC(N)=O	-0.255	-0.264	>99
N=C(O)NC1CC1	NC(=O)NC1CC1	-0.608	-0.610	>99
NC(O)=NC1CC1	NC(=O)NC1CC1	-0.629	-0.627	>99